Calculated bond dissociation enthalpy by substituent (isolated molecules, 298.15 K, ±0.6 kcal/mol):

| substituent | molecule | product | bond dissociation enthalpy (kcal/mol) |
| --- | --- | --- | --- |
| 2-oxopropyl | COc1ccc(C(CC=O)CCC(C)=O)cc1 | COc1ccc(C([CH]C=O)CCC(C)=O)cc1 + [H] | 89.9 |
| hydroxy | COc1ccc(C(CO)CC=O)cc1 | COc1ccc(C([CH]C=O)CO)cc1 + [H] | 90.6 |
| mercapto | COc1ccc(C(CS)CC=O)cc1 | COc1ccc(C([CH]C=O)CS)cc1 + [H] | 91.3 |
| methoxymethyl | COCCC(CC=O)c1ccc(OC)cc1 | COCCC([CH]C=O)c1ccc(OC)cc1 + [H] | 91.3 |
| methoxy | COCC(CC=O)c1ccc(OC)cc1 | COCC([CH]C=O)c1ccc(OC)cc1 + [H] | 91.4 |